# Proton affinities (calculated, isolated molecules, 298.15 K, machine-learned potential, ±0.4 kcal/mol)

## CC(C)C(=O)O

| ion formed | atom | proton affinity (kcal/mol) |
| --- | --- | --- |
| CC(C)C(O)=[OH+] | O | 192.6 |

## C=CC(F)CP(C)C

| ion formed | atom | proton affinity (kcal/mol) |
| --- | --- | --- |
| C=CC(F)C[PH+](C)C | P | 228.8 |

## C=COC(C=C)C=C

| ion formed | atom | proton affinity (kcal/mol) |
| --- | --- | --- |
| C=C[OH+]C(C=C)C=C | O | 193.7 |

## NC(=O)c1nc[nH]n1

| ion formed | atom | proton affinity (kcal/mol) |
| --- | --- | --- |
| NC(=[OH+])c1nc[nH]n1 | O | 215.1 |
| NC(=O)c1n[nH]c[nH+]1 | N | 215.1 |
| NC(=O)c1nc[nH][nH+]1 | N | 204.9 |

## NCCON=O

| ion formed | atom | proton affinity (kcal/mol) |
| --- | --- | --- |
| [NH3+]CCON=O | N | 216.0 |

## CP(C)C(O)CO

| ion formed | atom | proton affinity (kcal/mol) |
| --- | --- | --- |
| C[PH+](C)C(O)CO | P | 228.4 |
| CP(C)C([OH2+])CO | O | 197.4 |
| CP(C)C(O)C[OH2+] | O | 197.0 |

## C=C(C)NC(N)=S

| ion formed | atom | proton affinity (kcal/mol) |
| --- | --- | --- |
| C=C(C)NC(N)=[SH+] | S | 218.5 |

## CC(C#N)C1CC1

| ion formed | atom | proton affinity (kcal/mol) |
| --- | --- | --- |
| CC(C#[NH+])C1CC1 | N | 193.8 |

## CCCC(C)CSC

| ion formed | atom | proton affinity (kcal/mol) |
| --- | --- | --- |
| CCCC(C)C[SH+]C | S | 204.7 |

## C=CCCC=NC

| ion formed | atom | proton affinity (kcal/mol) |
| --- | --- | --- |
| C=CCCC=[NH+]C | N | 226.0 |

## NC(S)C(=O)OCCO

| ion formed | atom | proton affinity (kcal/mol) |
| --- | --- | --- |
| [NH3+]C(S)C(=O)OCCO | N | 215.0 |
| NC(S)C(=[OH+])OCCO | O | 206.8 |